Computed forces (±0.2 kcal/mol/Å), one bond to hydrogen stretched or pressed. Atoms in the order of the SMILES, hydrogens last

molecule           bond     relaxed length (Å)  length (Å)  force on H, away from its neighbour (kcal/mol/Å)  energy above the relaxed shape (kcal/mol)
C=C(COC)CO/C=C\CO  C10–H23  1.095               1.007       82.3                                              3.3